## Calculated enthalpies of isomers (isolated molecules, 298.15 K)

### C9H11NO2S (±0.6 kcal/mol)

{"isomer": "O=C(NCCO)c1cccc(S)c1", "relative_enthalpy_kcal_per_mol": 0.0}
{"isomer": "NC(=O)CSCOc1ccccc1", "relative_enthalpy_kcal_per_mol": 5.9}
{"isomer": "O=C1N[C@@H](c2cccs2)[C@@H]1CCO", "relative_enthalpy_kcal_per_mol": 18.2}
{"isomer": "C=CC[C@@H](Nc1cccs1)C(=O)O", "relative_enthalpy_kcal_per_mol": 18.6}
{"isomer": "C=CS(=O)(=O)CCc1ccncc1", "relative_enthalpy_kcal_per_mol": 33.8}
{"isomer": "CS(=O)(=O)[C@H]1C=C[C@@H](CC#N)C=C1", "relative_enthalpy_kcal_per_mol": 34.9}
{"isomer": "COCC(=S)OCc1ccncc1", "relative_enthalpy_kcal_per_mol": 38.4}
{"isomer": "CSc1cc(C)c(C)cc1[N+](=O)[O-]", "relative_enthalpy_kcal_per_mol": 67.4}

### C7H9NO3 (±0.2 kcal/mol)

{"isomer": "COCC(=O)/C=C(\\O)CC#N", "relative_enthalpy_kcal_per_mol": 0.0}
{"isomer": "COCC(=O)/C=C(/O)CC#N", "relative_enthalpy_kcal_per_mol": 9.4}

### C11H13N (±0.2 kcal/mol)

{"isomer": "c1ccc([C@@H]2N[C@H]2C2CC2)cc1", "relative_enthalpy_kcal_per_mol": 0.0}
{"isomer": "c1ccc([C@@H]2N[C@@H]2C2CC2)cc1", "relative_enthalpy_kcal_per_mol": 0.2}

### C9H14BrN3O3 (±0.3 kcal/mol)

{"isomer": "CO[C@@]1(C)C[C@H](N(C)c2nonc2Br)CO1", "relative_enthalpy_kcal_per_mol": 0.0}
{"isomer": "CO[C@@]1(C)C[C@@H](N(C)c2nonc2Br)CO1", "relative_enthalpy_kcal_per_mol": 0.0}

### C8H9BO4 (±0.2 kcal/mol)

{"isomer": "O=C(/C=C/c1ccco1)CB(O)O", "relative_enthalpy_kcal_per_mol": 0.0}
{"isomer": "O=C(/C=C\\c1ccco1)CB(O)O", "relative_enthalpy_kcal_per_mol": 3.0}

### C8H15NO (±0.5 kcal/mol)

{"isomer": "CC(C)(C)[C@@H]1CCC(=O)N1", "relative_enthalpy_kcal_per_mol": 0.0}
{"isomer": "CC[C@@H]1CC[C@@H](CN)C1=O", "relative_enthalpy_kcal_per_mol": 16.6}
{"isomer": "CCN(C)C(=O)CC1CC1", "relative_enthalpy_kcal_per_mol": 35.6}
{"isomer": "CN(C)[C@@H]1CC[C@H](C=O)C1", "relative_enthalpy_kcal_per_mol": 36.2}
{"isomer": "N=C(CCO)CC1CCC1", "relative_enthalpy_kcal_per_mol": 44.6}

### C16H18ClF3N2O2 (±0.3 kcal/mol)

{"isomer": "C[C@@H]1N[C@@]2(C(=O)Nc3ccccc3Cl)OCC[C@H]2C[C@H]1C(F)(F)F", "relative_enthalpy_kcal_per_mol": 0.0}
{"isomer": "C[C@@H]1N[C@@]2(C(=O)Nc3ccccc3Cl)OCC[C@H]2C[C@@H]1C(F)(F)F", "relative_enthalpy_kcal_per_mol": 1.6}
{"isomer": "C[C@@H]1N[C@@]2(C(=O)Nc3ccccc3Cl)OCC[C@@H]2C[C@H]1C(F)(F)F", "relative_enthalpy_kcal_per_mol": 8.8}
{"isomer": "C[C@@H]1N[C@@]2(C(=O)Nc3ccccc3Cl)OCC[C@@H]2C[C@@H]1C(F)(F)F", "relative_enthalpy_kcal_per_mol": 10.0}

### C13H17N3O5S2 (±0.3 kcal/mol)

{"isomer": "CS(=O)(=O)[C@@H]1CC[C@H](C(=O)c2ncco2)N[C@@H](CO)S[C@@H]1C#N", "relative_enthalpy_kcal_per_mol": 0.0}
{"isomer": "CS(=O)(=O)[C@@H]1CC[C@@H](C(=O)c2ncco2)N[C@H](CO)S[C@@H]1C#N", "relative_enthalpy_kcal_per_mol": 2.5}
{"isomer": "CS(=O)(=O)[C@@H]1CC[C@@H](C(=O)c2ncco2)N[C@@H](CO)S[C@@H]1C#N", "relative_enthalpy_kcal_per_mol": 5.3}
{"isomer": "CS(=O)(=O)[C@@H]1CC[C@@H](C(=O)c2ncco2)N[C@@H](CO)S[C@H]1C#N", "relative_enthalpy_kcal_per_mol": 5.3}